Reaction thermochemistry (calculated, gas phase, 298.15 K, ±0.5 kcal/mol):

reaction                                                      type                                     heat of reaction (kcal/mol)  Gibbs energy of reaction (kcal/mol)
COOCOC(C)=O + hydrogen ([H][H]) -> CC(=O)OCO + methanol (CO)  reduction of the peroxide with hydrogen  -70.9                        -73.9